## Calculated conformers (gas phase, atoms numbered as in the SMILES, hydrogens last, ±0.1 kcal/mol)

### O=C[C@@H]1CS[C@H]1CC(=O)N[C@@H]1CN[C@H]2CC[C@@H]3CCCC[C@H]3C[C@H]21

| conformer | shape | energy above the lowest (kcal/mol) |
| --- | --- | --- |
| 1 | O1-C2-C3-C4 122°; S5-C6-C7-C8 52°; C6-C7-C8-O9 67°; C7-C8-N10-C11 180°; C8-N10-C11-C12 -163°; C16 on C17 equatorial; C23 on C22 equatorial | 0.00 |
| 2 | O1-C2-C3-C4 -8°; S5-C6-C7-C8 54°; C6-C7-C8-O9 75°; C7-C8-N10-C11 165°; C8-N10-C11-C12 68°; C16 on C17 equatorial; C23 on C22 equatorial | 0.52 |
| 3 | O1-C2-C3-C4 -127°; S5-C6-C7-C8 -68°; C6-C7-C8-O9 -85°; C7-C8-N10-C11 -170°; C8-N10-C11-C12 -103°; C16 on C17 equatorial; C23 on C22 equatorial | 0.66 |
| 4 | O1-C2-C3-C4 116°; S5-C6-C7-C8 74°; C6-C7-C8-O9 118°; C7-C8-N10-C11 171°; C8-N10-C11-C12 66°; C16 on C17 equatorial; C23 on C22 equatorial | 1.04 |
| 5 | O1-C2-C3-C4 127°; S5-C6-C7-C8 -63°; C6-C7-C8-O9 -6°; C7-C8-N10-C11 -172°; C8-N10-C11-C12 -171°; C16 on C17 equatorial; C23 on C22 equatorial | 1.10 |

### O=CCCCc1ccccc1

| conformer | shape | energy above the lowest (kcal/mol) |
| --- | --- | --- |
| 1 | O1-C2-C3-C4 4°; C2-C3-C4-C5 69°; C3-C4-C5-C6 57°; C4-C5-C6-C7 -108° | 0.00 |
| 2 | O1-C2-C3-C4 -1°; C2-C3-C4-C5 -179°; C3-C4-C5-C6 -61°; C4-C5-C6-C7 110° | 0.36 |
| 3 | O1-C2-C3-C4 6°; C2-C3-C4-C5 72°; C3-C4-C5-C6 -180°; C4-C5-C6-C7 85° | 0.45 |
| 4 | O1-C2-C3-C4 118°; C2-C3-C4-C5 -66°; C3-C4-C5-C6 -64°; C4-C5-C6-C7 99° | 0.71 |
| 5 | O1-C2-C3-C4 0°; C2-C3-C4-C5 -180°; C3-C4-C5-C6 -180°; C4-C5-C6-C7 -88° | 0.91 |

### CS(=O)(=O)c1ccc2cccc(N)c2c1

| conformer | shape | energy above the lowest (kcal/mol) |
| --- | --- | --- |
| 1 | C1-S2-C5-C6 -81°; C11-C12-N13-H24 -146° | 0.00 |
| 2 | C1-S2-C5-C6 79°; C11-C12-N13-H24 -150° | 0.47 |